# Isomers (computed, gas phase, 298.15 K, from a machine-learned potential, ±0.4 kcal/mol)

## C13H18N4O2S

isomer	enthalpy above the lowest of these (kcal/mol)
N[C@H]1CCC[C@]2(C=O)[C@H](C(=O)Nc3cnns3)CC[C@H]12	0.0
N[C@H]1CCC[C@@]2(C=O)[C@H](C(=O)Nc3cnns3)CC[C@H]12	6.5
N[C@H]1CCC[C@]2(C=O)[C@H]1CC[C@@H]2C(=O)Nc1cnns1	4.0
N[C@H]1CCC[C@]2(C=O)[C@H](C(=O)Nc3cnns3)CC[C@@H]12	5.3

## C8H13Br

isomer	enthalpy above the lowest of these (kcal/mol)
C=CC[C@H](Br)CC(=C)C	0.0
C=CC[C@H](Br)C1CCC1	6.0
C=C[C@H](Br)CC1CCC1	7.2
C=CCC[C@H](Br)C1CC1	7.8
C=C(C)[C@H](Br)CC1CC1	5.8
C#CC[C@H](Br)C(C)(C)C	12.1